Electron affinities of radicals (calculated, gas phase, 298.15 K, machine-learned potential, ±2 kJ/mol)

| radical | anion | electron affinity (kJ/mol) |
| --- | --- | --- |
| [O]C(=O)CCC(=O)C(=O)CCO | O=C([O-])CCC(=O)C(=O)CCO | 427 |
| O=C(O)[CH]CC(=O)C(=O)CCO | O=C(O)[CH-]CC(=O)C(=O)CCO | 258 |
| O=C(O)C[CH]C(=O)C(=O)CCO | O=C(O)C[CH-]C(=O)C(=O)CCO | 281 |
| O=C(O)CCC(=O)C(=O)[CH]CO | O=C(O)CCC(=O)C(=O)[CH-]CO | 272 |
| CSc1ccc2c([NH])c[nH]c2c1 | CSc1ccc2c([NH-])c[nH]c2c1 | 117 |
| CSc1ccc2c(c1)[N]C=C2N | CSc1ccc2c(N)c[n-]c2c1 | 194 |
| CCc1ccc([S])cn1 | CCc1ccc([S-])cn1 | 244 |